## Isomers (computed, gas phase, 298.15 K)

### C8H18N2O (±0.009 eV)

isomer: ΔH relative to the lowest isomer listed (eV)
- C[C@@]1(CCO)CCNC[C@@H]1N: 0.000
- C[C@@]1(CCO)CCNC[C@H]1N: 0.119

### C6H10F3NO (±0.02 eV)

- NC[C@@H](CC=O)CC(F)(F)F: 0.000
- CN(C)[C@@H](C=O)CC(F)(F)F: 0.572
- CN(C)C[C@@H](C=O)C(F)(F)F: 0.636

### C15H16N2 (±0.03 eV)

- CC(C)(C)c1ccc(-c2ccc(C#N)cc2)[nH]1: 0.000
- c1cncc(C[C@@H]2CCCc3ccncc32)c1: 0.038
- C[C@@H](c1ccncc1)[C@H]1CCc2ncccc21: 0.062
- CN(c1ccc2c(c1)CCC2)c1ccccn1: 0.169
- Nc1ccc(/C=N/CCc2ccccc2)cc1: 0.283
- NCc1cccc(/C=C/c2ccc(N)cc2)c1: 0.350
- C/N=C(\CCc1ccccc1)c1ccncc1: 0.714
- C(=C\[C@@H]1CCNC1)/c1cncc2ccccc12: 0.810
- CN(C)/C=C/c1cccc(-c2ccncc2)c1: 0.895
- CN(C)c1cccc(/C=C/c2ccncc2)c1: 1.018
- C(#CC1CCNCC1)c1ccc2cc[nH]c2c1: 1.587
- C(#CC1CCCCC1)c1ccc2[nH]ncc2c1: 1.675

### C7H13F3N2O (±0.02 eV)

- CN(C)CN(C)C(=O)CC(F)(F)F: 0.000
- CN(C)CC(=O)N(C)CC(F)(F)F: 0.063
- CN(C)/C=C/N(C)COC(F)(F)F: 1.102

### C14H18O2 (±0.011 eV)

- O=C1CC[C@@H](Cc2ccccc2)C[C@H]1CO: 0.000
- O=C1CC[C@@H](Cc2ccccc2)C[C@@H]1CO: 0.149

### C8H7FO2S (±0.01 eV)

- COC(=O)c1csc(/C=C\F)c1: 0.000
- COC(=O)c1csc(/C=C/F)c1: 0.061